**Geometry and vibrations (calculated, gas phase, Å, at the energy minimum)**

c1csc([C@H]2C[C@H]2C2CC2)c1, C10H12S

Frequencies (harmonic, cm-1): 34, 51, 82, 154, 194, 251, 290, 341, 444, 480, 514, 569, 646, 694, 707, 747, 760, 805, 827, 835, 845, 868, 903, 912, 923, 966, 992, 1010, 1050, 1058, 1070, 1072, 1085, 1100, 1125, 1138, 1160, 1201, 1210, 1226, 1250, 1267, 1320, 1383, 1396, 1461, 1473, 1486, 1499, 1524, 1584, 3141, 3142, 3145, 3147, 3157, 3166, 3209, 3224, 3227, 3234, 3240, 3254
Zero-point energy: 120.5 kcal/mol
Entropy at 298.15 K (vibrations below 60 cm^-1 counted as 60): 419.9 J/(mol K)
Rotational constants (GHz): 1.683, 0.688, 0.585

23
c1csc([C@H]2C[C@H]2C2CC2)c1
C 2.895 0.346 1.609
C 2.634 -0.960 1.908
S 0.960 -1.305 1.802
C 0.578 0.318 1.364
C -0.822 0.712 1.100
C -1.112 1.796 0.094
C -1.467 0.373 -0.228
C -0.703 -0.370 -1.265
C -1.034 -1.813 -1.519
C -1.399 -0.765 -2.538
C 1.714 1.076 1.298
H 3.887 0.770 1.613
H 3.333 -1.732 2.181
H -1.480 0.673 1.958
H -1.903 2.495 0.317
H -0.266 2.212 -0.432
H -2.518 0.116 -0.176
H 0.340 -0.098 -1.348
H -0.224 -2.487 -1.750
H -1.835 -2.245 -0.937
H -2.442 -0.500 -2.632
H -0.838 -0.736 -3.459
H 1.699 2.125 1.041

c1csc([C@H]2C[C@@H]2C2CC2)c1, C10H12S

Frequencies (harmonic, cm-1): 26, 58, 84, 122, 198, 251, 306, 374, 417, 495, 526, 569, 604, 706, 708, 747, 760, 796, 835, 840, 867, 883, 911, 916, 929, 936, 967, 1049, 1057, 1070, 1076, 1078, 1095, 1108, 1128, 1141, 1147, 1173, 1203, 1221, 1255, 1267, 1344, 1386, 1406, 1445, 1471, 1487, 1508, 1524, 1586, 3143, 3145, 3149, 3149, 3150, 3158, 3209, 3224, 3229, 3236, 3242, 3254
Zero-point energy: 120.6 kcal/mol
Entropy at 298.15 K (vibrations below 60 cm^-1 counted as 60): 421.2 J/(mol K)
Rotational constants (GHz): 2.857, 0.478, 0.434

23
c1csc([C@H]2C[C@@H]2C2CC2)c1
C 2.515 3.009 0.476
C 3.508 2.084 0.335
S 2.882 0.489 0.327
C 1.261 1.046 0.524
C 0.144 0.083 0.596
C -1.239 0.508 0.183
C -0.479 -0.470 -0.663
C -0.861 -1.909 -0.746
C -2.255 -2.304 -1.146
C -1.779 -2.539 0.262
C 1.228 2.411 0.586
H 2.694 4.073 0.505
H 4.566 2.253 0.236
H 0.185 -0.623 1.417
H -2.069 0.154 0.777
H -1.357 1.507 -0.208
H -0.079 -0.057 -1.581
H -0.070 -2.552 -1.110
H -2.385 -3.159 -1.791
H -2.960 -1.500 -1.298
H -2.195 -1.918 1.041
H -1.567 -3.553 0.563
H 0.311 2.967 0.716

COC[C@](N)(C#N)c1ccc(N)cc1, C10H13N3O

Frequencies (harmonic, cm-1): 34, 61, 68, 112, 125, 148, 189, 225, 241, 264, 290, 299, 348, 376, 383, 418, 419, 441, 464, 533, 594, 614, 632, 650, 732, 747, 832, 835, 851, 886, 919, 963, 984, 988, 1022, 1034, 1091, 1121, 1146, 1162, 1172, 1195, 1203, 1235, 1258, 1284, 1310, 1334, 1338, 1359, 1414, 1468, 1480, 1501, 1504, 1519, 1557, 1632, 1649, 1657, 1675, 2277, 2997, 3004, 3049, 3063, 3149, 3174, 3174, 3191, 3207, 3503, 3570, 3593, 3673
Zero-point energy: 139.5 kcal/mol
Entropy at 298.15 K (vibrations below 60 cm^-1 counted as 60): 491.3 J/(mol K)
Rotational constants (GHz): 1.351, 0.376, 0.344

27
COC[C@](N)(C#N)c1ccc(N)cc1
C 0.002 -0.781 4.109
O -0.314 -1.332 2.849
C -0.000 -0.449 1.803
C -0.368 -1.120 0.479
N -1.787 -1.443 0.530
C 0.466 -2.340 0.331
N 1.092 -3.303 0.198
C -0.073 -0.150 -0.655
C 1.129 -0.179 -1.357
C 1.404 0.764 -2.338
C 0.478 1.762 -2.642
N 0.772 2.743 -3.588
C -0.728 1.792 -1.938
C -0.998 0.849 -0.958
H -0.256 -1.523 4.859
H -0.569 0.134 4.291
H 1.068 -0.553 4.178
H -0.583 0.475 1.880
H 1.066 -0.200 1.804
H -1.966 -2.006 1.352
H -2.053 -1.979 -0.286
H 1.859 -0.951 -1.150
H 2.343 0.723 -2.874
H 1.446 2.464 -4.281
H -0.035 3.170 -4.011
H -1.457 2.561 -2.160
H -1.939 0.874 -0.427

O=C(OC1CCCCC1)c1ccnnn1, C10H13N3O2

Frequencies (harmonic, cm-1): 26, 41, 67, 76, 144, 157, 221, 231, 284, 326, 342, 355, 423, 434, 446, 472, 492, 587, 679, 721, 748, 802, 814, 817, 860, 875, 895, 908, 924, 942, 949, 977, 1012, 1018, 1045, 1062, 1074, 1091, 1097, 1132, 1146, 1184, 1197, 1226, 1281, 1292, 1298, 1304, 1342, 1348, 1369, 1373, 1388, 1391, 1402, 1414, 1433, 1490, 1494, 1496, 1502, 1516, 1580, 1614, 1770, 3022, 3026, 3030, 3037, 3042, 3067, 3083, 3086, 3089, 3098, 3104, 3202, 3230
Zero-point energy: 143.7 kcal/mol
Entropy at 298.15 K (vibrations below 60 cm^-1 counted as 60): 475.5 J/(mol K)
Rotational constants (GHz): 1.868, 0.266, 0.248

28
O=C(OC1CCCCC1)c1ccnnn1
O -1.675 -1.464 0.309
C -0.992 -0.820 1.068
O -0.168 0.158 0.736
C -0.062 0.456 -0.679
C 0.894 -0.519 -1.340
C 1.106 -0.136 -2.803
C 1.603 1.300 -2.928
C 0.643 2.267 -2.241
C 0.427 1.884 -0.779
C -1.021 -1.081 2.549
C -1.862 -2.062 3.038
C -1.823 -2.231 4.406
N -1.028 -1.497 5.190
N -0.245 -0.577 4.650
N -0.230 -0.359 3.346
H -1.057 0.356 -1.117
H 1.846 -0.478 -0.803
H 0.503 -1.532 -1.256
H 1.810 -0.828 -3.264
H 0.161 -0.241 -3.343
H 2.589 1.381 -2.463
H 1.721 1.569 -3.978
H -0.317 2.251 -2.765
H 1.019 3.288 -2.302
H 1.367 1.967 -0.227
H -0.290 2.552 -0.302
H -2.492 -2.639 2.378
H -2.429 -2.963 4.920

N[C@]12C[C@H](C(=O)O)[C@@H]1CC[C@@H](/N=C\c1cnsn1)CS2, C12H16N4O2S2

Frequencies (harmonic, cm-1): 23, 30, 45, 65, 95, 111, 123, 145, 180, 192, 218, 236, 285, 291, 304, 324, 352, 367, 407, 413, 432, 442, 479, 515, 532, 537, 562, 588, 622, 695, 704, 745, 763, 776, 801, 816, 827, 833, 867, 878, 888, 897, 903, 914, 943, 963, 974, 995, 1009, 1024, 1032, 1039, 1058, 1080, 1107, 1114, 1136, 1180, 1191, 1203, 1226, 1246, 1258, 1267, 1277, 1289, 1304, 1328, 1330, 1335, 1351, 1353, 1360, 1372, 1400, 1412, 1438, 1474, 1482, 1490, 1500, 1504, 1509, 1655, 1675, 1811, 3036, 3046, 3056, 3062, 3078, 3080, 3086, 3098, 3110, 3115, 3130, 3149, 3221, 3230, 3481, 3562
Zero-point energy: 179.4 kcal/mol
Entropy at 298.15 K (vibrations below 60 cm^-1 counted as 60): 570.0 J/(mol K)
Rotational constants (GHz): 0.456, 0.186, 0.154

36
N[C@]12C[C@H](C(=O)O)[C@@H]1CC[C@@H](/N=C\c1cnsn1)CS2
N 2.040 -0.049 -0.168
C 1.435 1.102 -0.840
C 2.412 2.292 -0.693
C 1.636 2.754 0.574
C 2.243 2.449 1.931
O 2.264 3.280 2.803
O 2.745 1.228 2.129
C 0.458 1.847 0.101
C -0.394 1.036 1.051
C -1.591 0.382 0.360
C -1.278 -0.417 -0.916
N -2.473 -1.186 -1.245
C -2.630 -2.358 -0.771
C -1.772 -3.159 0.124
C -2.031 -4.537 0.376
N -1.181 -5.107 1.209
S -0.124 -3.956 1.652
N -0.711 -2.711 0.796
C -0.967 0.466 -2.134
S 0.790 0.729 -2.496
H 1.372 -0.805 -0.067
H 2.796 -0.403 -0.743
H 2.302 3.010 -1.500
H 3.461 2.028 -0.570
H 1.391 3.811 0.598
H 2.580 0.661 1.335
H -0.182 2.478 -0.517
H 0.212 0.276 1.546
H -0.764 1.692 1.842
H -2.330 1.143 0.096
H -2.070 -0.293 1.070
H -0.439 -1.087 -0.738
H -3.539 -2.880 -1.064
H -2.837 -5.113 -0.054
H -1.480 1.424 -2.052
H -1.343 -0.027 -3.029